# Calculated conformers (isolated molecules, atoms numbered as in the SMILES, hydrogens last, from a machine-learned potential, ±0.1 kcal/mol)

## CO[C@H]1CC[C@@](O)(F)C[C@H]1O

conformer	shape	ΔE (kcal/mol)
1	C1-O2-C3-C4 75°; C5-C6-O7-H20 -175°; C9-C10-O11-H24 76°; O2 on C3 axial; O7 on C6 axial; F8 on C6 equatorial; O11 on C10 equatorial; hydrogen bond O11-H···O2 2.23 Å	0.00
2	C1-O2-C3-C4 79°; C5-C6-O7-H20 -175°; C9-C10-O11-H24 76°; O2 on C3 axial; O7 on C6 axial; F8 on C6 equatorial; O11 on C10 equatorial; hydrogen bond O11-H···O2 2.22 Å	0.01
3	C1-O2-C3-C4 150°; C5-C6-O7-H20 52°; C9-C10-O11-H24 -58°; O2 on C3 axial; O7 on C6 axial; F8 on C6 equatorial; O11 on C10 equatorial	2.70
4	C1-O2-C3-C4 160°; C5-C6-O7-H20 -180°; C9-C10-O11-H24 159°; O2 on C3 equatorial; O7 on C6 equatorial; F8 on C6 axial; O11 on C10 axial; hydrogen bond O11-H···O2 2.18 Å	3.03

## C=C[C@](C)(O)[C@H]1[C@@H](C(F)(F)F)NO[C@@]1(C)C#N

conformer	shape	ΔE (kcal/mol)
1	C1-C2-C3-C4 117°; C2-C3-O5-H24 170°; C2-C3-C6-C7 61°; C6-C7-C8-F9 45°	0.00
2	C1-C2-C3-C4 -55°; C2-C3-O5-H24 170°; C2-C3-C6-C7 55°; C6-C7-C8-F9 -77°	0.93
3	C1-C2-C3-C4 -35°; C2-C3-O5-H24 172°; C2-C3-C6-C7 56°; C6-C7-C8-F9 -79°	1.00
4	C1-C2-C3-C4 1°; C2-C3-O5-H24 41°; C2-C3-C6-C7 -67°; C6-C7-C8-F9 42°	2.21
5	C1-C2-C3-C4 126°; C2-C3-O5-H24 48°; C2-C3-C6-C7 -64°; C6-C7-C8-F9 -81°	2.48

## C=C[C@](C)(O)[C@@H]1[C@H](C(F)(F)F)NO[C@]1(C)C#N

conformer	shape	ΔE (kcal/mol)
1	C1-C2-C3-C4 128°; C2-C3-O5-H24 76°; C2-C3-C6-C7 -57°; C6-C7-C8-F9 -166°	0.00
2	C1-C2-C3-C4 -11°; C2-C3-O5-H24 72°; C2-C3-C6-C7 -64°; C6-C7-C8-F9 -161°	0.40
3	C1-C2-C3-C4 128°; C2-C3-O5-H24 59°; C2-C3-C6-C7 -176°; C6-C7-C8-F9 72°	0.98
4	C1-C2-C3-C4 117°; C2-C3-O5-H24 53°; C2-C3-C6-C7 65°; C6-C7-C8-F9 -42°	1.17

## C=C[C@](C)(O)[C@@H]1[C@H](C(F)(F)F)NO[C@@]1(C)C#N

conformer	shape	ΔE (kcal/mol)
1	C1-C2-C3-C4 116°; C2-C3-O5-H24 76°; C2-C3-C6-C7 -173°; C6-C7-C8-F9 76°	0.00
2	C1-C2-C3-C4 2°; C2-C3-O5-H24 51°; C2-C3-C6-C7 68°; C6-C7-C8-F9 -170°	1.16
3	C1-C2-C3-C4 121°; C2-C3-O5-H24 59°; C2-C3-C6-C7 71°; C6-C7-C8-F9 -46°	1.69
4	C1-C2-C3-C4 0°; C2-C3-O5-H24 52°; C2-C3-C6-C7 68°; C6-C7-C8-F9 -164°	2.10

## CC(C)(C)c1cccc(OCC#N)c1

conformer	shape	ΔE (kcal/mol)
1	C1-C2-C5-C6 -121°; C8-C9-O10-C11 175°; C9-O10-C11-C12 73°	0.00
2	C1-C2-C5-C6 -1°; C8-C9-O10-C11 4°; C9-O10-C11-C12 -73°	0.40
3	C1-C2-C5-C6 0°; C8-C9-O10-C11 1°; C9-O10-C11-C12 180°	1.07
4	C1-C2-C5-C6 0°; C8-C9-O10-C11 180°; C9-O10-C11-C12 -180°	1.08

## CC(C)(C)[C@H]1CCO[C@@H](C(C)(C)C)C1

conformer	shape	ΔE (kcal/mol)
1	C1-C2-C5-C6 176°; O8-C9-C10-C11 62°; C2 on C5 equatorial; C10 on C9 equatorial	0.00
2	C1-C2-C5-C6 -69°; O8-C9-C10-C11 -60°	5.41